## Bond strengths, computed (gas phase, 298.15 K, ±0.4 kcal/mol)

### NC1CCC1S

bond  radicals formed     bond dissociation enthalpy (kcal/mol)
C-S   NC1[CH]CC1 + [SH]   78.1
S-H   NC1CCC1[S] + [H]    86.6
C-N   [NH2] + SC1[CH]CC1  89.3
C-H   N[C]1CCC1S + [H]    92.4
C-H   NC1CC[C]1S + [H]    94.4
N-H   [NH]C1CCC1S + [H]   100.1
C-H   NC1C[CH]C1S + [H]   100.7
C-H   NC1[CH]CC1S + [H]   101.3

### NCC1CCC1

bond  radicals formed      bond dissociation enthalpy (kcal/mol)
C-C   [CH2]N + [CH]1CCC1   83.1
C-N   [NH2] + [CH2]C1CCC1  84.6
C-H   N[CH]C1CCC1 + [H]    91.5
C-H   NC[C]1CCC1 + [H]     98.9
N-H   [NH]CC1CCC1 + [H]    99.4
C-H   NCC1C[CH]C1 + [H]    99.8
C-H   NCC1[CH]CC1 + [H]    100.1

### NCC1CCC1C=O

bond  radicals formed         bond dissociation enthalpy (kcal/mol)
C-C   [CH2]N + O=CC1[CH]CC1   84.1
C-C   NCC1[CH]CC1 + [CH]=O    85.4
C-N   [NH2] + [CH2]C1CCC1C=O  85.8
C-H   NCC1CCC1[C]=O + [H]     89.1
C-H   NCC1CC[C]1C=O + [H]     89.2
C-H   N[CH]C1CCC1C=O + [H]    91.3
C-H   NC[C]1CCC1C=O + [H]     98.9
C-H   NCC1[CH]CC1C=O + [H]    100.4
N-H   [NH]CC1CCC1C=O + [H]    101.0
C-H   NCC1C[CH]C1C=O + [H]    101.1

### NCC1CCC1CN

bond  radicals formed        bond dissociation enthalpy (kcal/mol)
C-C   [CH2]N + NCC1[CH]CC1   85.1
C-N   [NH2] + [CH2]C1CCC1CN  86.1
C-H   N[CH]C1CCC1CN + [H]    91.4
C-H   NC[C]1CCC1CN + [H]     99.9
C-H   NCC1[CH]CC1CN + [H]    100.1
N-H   [NH]CC1CCC1CN + [H]    100.4